Calculated tautomers (gas phase, 298.15 K, ±2 kJ/mol):

| tautomer A | tautomer B | ΔH (A to B) (kJ/mol) | ΔG (A to B) (kJ/mol) |
| --- | --- | --- | --- |
| C=C(O)OC=COP(=O)(OC)OC | COP(=O)(OC)OC=COC(C)=O | -117.1 | -120.5 |
| OC(O)=C1CCC(C(F)(F)F)CC1 | O=C(O)C1CCC(C(F)(F)F)CC1 | -107.1 | -104.7 |
| C#CCC=NC(C=C)c1ccc(C)cc1 | C#CC=CNC(C=C)c1ccc(C)cc1 | -14.0 | -12.1 |
| NC1COC(=C(O)O)C1 | NC1COC(C(=O)O)C1 | -106.4 | -99.4 |
| C=C(O)NCC(CN)C(=C)C | C=C(C)C(CN)CNC(C)=O | -104.6 | -109.4 |
| C=C(C)C(CN)CN=C(C)O | C=C(C)C(CN)CNC(C)=O | -59.0 | -58.2 |
| N=C(O)CNCS | NC(=O)CNCS | -50.3 | -51.9 |
| NC(O)=CNCS | NC(=O)CNCS | -84.8 | -85.4 |